# Dissociation curves, calculated (gas phase, molecules kept rigid in the shapes that they have in contact, zero with the same shapes far apart, ±0.1 kcal/mol)

## COC[C@@H](O)Cl and fluorobenzene, Fc1ccccc1, Cl···C

distance (Å)  energy (kcal/mol)
3.40          -2.1
3.60          -3.9
3.80          -4.3
4.00          -4.1
4.20          -3.6
4.50          -2.8
4.80          -2.1
5.30          -1.3
5.80          -0.8
6.80          -0.4
7.80          -0.2
9.80          -0.1

## CC#C/C=C/Br and 2-pyridone, O=c1cccc[nH]1, C···H

distance (Å)  energy (kcal/mol)
1.92          -3.6
2.12          -7.3
2.32          -8.2
2.52          -7.7
2.72          -6.8
3.02          -5.2
3.32          -3.9
3.82          -2.5
4.32          -1.6
5.32          -0.8
6.32          -0.4
8.32          -0.2

## C[SiH2]C(=O)O and uracil, O=c1cc[nH]c(=O)[nH]1, H···O

distance (Å)  energy (kcal/mol)
1.35          -3.0
1.55          -10.3
1.75          -11.8
1.95          -11.0
2.15          -9.5
2.45          -7.2
2.75          -5.3
3.25          -3.2
3.75          -2.0
4.75          -0.9
5.75          -0.5
7.75          -0.2

## carbon dioxide, O=C=O and hydrogen, [H][H], C···H

distance (Å)  energy (kcal/mol)
2.59          -0.1
2.79          -0.5
2.99          -0.6
3.19          -0.5
3.39          -0.5
3.69          -0.3
3.99          -0.2
4.49          -0.1
4.99          -0.1
5.99          0.0
6.99          0.0
8.99          0.0

## COC[C@@H]1CN1 and ethylene oxide, C1CO1, C···C

distance (Å)  energy (kcal/mol)
3.08          -2.2
3.28          -4.0
3.48          -4.4
3.68          -4.2
3.88          -3.7
4.18          -2.9
4.48          -2.2
4.98          -1.3
5.48          -0.8
6.48          -0.4
7.48          -0.2
9.48          0.0

## C=CC=C=O and acetaldehyde, CC=O, C···O

distance (Å)  energy (kcal/mol)
2.39          -2.1
2.59          -4.1
2.79          -4.6
2.99          -4.3
3.19          -3.8
3.49          -2.9
3.79          -2.2
4.29          -1.4
4.79          -0.9
5.79          -0.4
6.79          -0.2
8.79          -0.1